Distorted molecules: calculated positions (Å), relaxed positions (Å), forces (kcal/mol/Å, ±0.2) and work on the way back, half of force times distance (kcal/mol); atoms in the order of the SMILES, hydrogens last

CC(=O)O[C@@H](O)/C=C\C(C)C

atom,x (Å),y (Å),z (Å),x0 (Å),y0 (Å),z0 (Å),Fx (kcal/mol/Å),Fy (kcal/mol/Å),Fz (kcal/mol/Å),work (kcal/mol)
C1,4.007,-0.008,1.170,4.007,-0.008,1.170,0.3,-0.2,-0.2,0.0
C2,2.650,-0.622,1.319,2.650,-0.622,1.319,-0.5,0.5,-0.1,0.0
O3,2.436,-1.789,1.554,2.436,-1.789,1.554,0.1,-0.3,0.0,0.0
O4,1.676,0.288,1.168,1.676,0.288,1.168,0.2,-0.5,0.0,0.0
C5,0.331,-0.254,1.275,0.331,-0.254,1.275,0.3,0.5,0.2,0.0
O6,0.092,-0.710,2.561,0.092,-0.710,2.561,0.0,0.0,0.2,0.0
C7,-0.597,0.874,0.987,-0.597,0.874,0.987,0.0,-0.5,0.1,0.0
C8,-1.404,0.968,-0.070,-1.404,0.968,-0.070,-0.5,-0.1,-0.4,0.0
C9,-1.573,0.003,-1.206,-1.573,0.003,-1.206,2.5,-3.3,0.4,0.0
C10,-2.989,-0.570,-1.192,-2.989,-0.570,-1.192,92.6,-102.5,11.6,0.0
C11,-1.293,0.708,-2.531,-1.293,0.708,-2.531,0.0,0.8,0.1,0.0
H12,4.765,-0.778,1.255,4.765,-0.778,1.255,-0.1,0.0,0.0,0.0
H13,4.147,0.742,1.945,4.147,0.742,1.945,0.0,0.2,0.3,0.0
H14,4.081,0.494,0.209,4.081,0.494,0.209,-0.1,0.1,-0.2,0.0
H15,0.269,-1.064,0.551,0.269,-1.064,0.551,-0.1,-0.2,-0.1,0.0
H16,0.634,-1.500,2.673,0.634,-1.500,2.673,-0.1,0.1,-0.2,0.0
H17,-0.593,1.653,1.738,-0.593,1.653,1.738,0.1,0.2,0.2,0.0
H18,-2.040,1.847,-0.131,-2.040,1.847,-0.131,0.0,0.3,0.1,0.0
H19,-0.866,-0.822,-1.102,-0.866,-0.822,-1.102,0.0,0.9,0.0,0.0
H20,-3.636,0.135,-1.272,-3.724,0.232,-1.283,-98.1,107.9,-12.2,9.6
H21,-3.188,-1.106,-0.265,-3.188,-1.106,-0.265,1.8,-1.8,-0.2,0.0
H22,-3.135,-1.255,-2.027,-3.135,-1.255,-2.027,1.8,-1.8,0.5,0.0
H23,-1.982,1.544,-2.670,-1.982,1.544,-2.670,0.1,0.0,-0.1,0.0
H24,-0.278,1.101,-2.563,-0.278,1.101,-2.563,-0.4,-0.1,0.0,0.0
H25,-1.426,0.023,-3.367,-1.426,0.023,-3.367,0.0,-0.3,-0.2,0.0

Sum of the work: 9.6 kcal/mol. Energy above the relaxed shape: 8.4 kcal/mol

[SiH3]C=C=CC[C@@H]1CO1

atom,x (Å),y (Å),z (Å),x0 (Å),y0 (Å),z0 (Å),Fx (kcal/mol/Å),Fy (kcal/mol/Å),Fz (kcal/mol/Å),work (kcal/mol)
Si1,1.722,2.465,0.047,1.855,2.510,-0.005,67.6,51.1,8.5,5.4
C2,0.069,2.409,-0.585,0.080,2.362,-0.525,-36.3,-86.0,-10.2,1.5
C3,-0.429,1.144,-0.797,-0.463,1.182,-0.700,13.2,128.5,30.4,3.7
C4,-1.084,0.045,-0.867,-0.957,-0.021,-0.841,44.8,-91.0,-24.4,5.5
C5,-1.483,-0.902,0.262,-1.614,-0.779,0.279,-275.3,302.6,-141.4,35.4
C6,-1.000,-1.958,0.636,-0.926,-2.084,0.594,103.6,-369.5,123.6,24.5
C7,0.284,-2.125,0.266,0.498,-2.304,0.357,307.3,-92.2,27.5,42.4
O8,-0.238,-2.941,-0.616,-0.490,-2.862,-0.520,-89.8,-1.7,-37.0,9.5
H9,1.798,3.404,1.388,1.960,3.252,1.267,-2.9,-33.8,-34.2,4.4
H10,2.221,1.050,0.162,2.404,1.152,0.167,0.7,15.0,3.6,0.8
H11,2.551,3.374,-1.020,2.640,3.240,-1.021,-15.1,-29.1,29.7,1.3
H12,-0.431,3.347,-0.641,-0.530,3.244,-0.694,-23.2,4.3,-8.5,1.2
H13,-0.855,-0.556,-1.777,-0.893,-0.509,-1.806,-16.1,12.0,6.3,0.5
H14,-2.596,-1.042,-0.037,-2.649,-1.001,0.009,22.8,-0.1,10.5,-0.4
H15,-1.668,-0.339,1.115,-1.637,-0.168,1.182,-3.2,36.1,46.8,4.6
H16,-1.406,-2.919,1.368,-1.400,-2.673,1.372,15.3,82.5,-47.5,10.1
H17,1.186,-1.552,-0.122,1.089,-1.508,-0.076,-51.5,27.4,9.2,3.3
H18,1.258,-2.942,0.838,1.031,-3.031,0.957,-62.1,44.0,7.1,5.5

Sum of the work: 159.3 kcal/mol. Energy above the relaxed shape: 162.5 kcal/mol

CC/C=N/C(C)=O

atom,x (Å),y (Å),z (Å),x0 (Å),y0 (Å),z0 (Å),Fx (kcal/mol/Å),Fy (kcal/mol/Å),Fz (kcal/mol/Å),work (kcal/mol)
C1,-1.459,-1.590,-0.998,-1.466,-1.614,-1.022,-9.8,32.0,-35.6,0.1
C2,0.041,-1.488,-1.270,0.038,-1.533,-1.207,-36.7,-62.7,155.9,6.4
C3,0.685,-0.560,-0.327,0.713,-0.536,-0.327,84.7,-15.2,-54.5,1.0
N4,0.098,0.194,0.445,0.071,0.208,0.481,-25.9,26.3,56.2,1.5
C5,0.892,1.006,1.311,0.852,1.064,1.298,-65.6,56.6,-42.7,3.2
C6,0.264,2.452,1.280,0.337,2.472,1.347,130.7,-22.3,91.6,7.6
O7,1.797,0.649,1.973,1.801,0.669,1.933,32.6,-17.4,23.8,-0.6
H8,-1.702,-1.841,0.031,-1.715,-1.883,0.001,3.0,5.5,-0.6,-0.1
H9,-1.950,-0.597,-1.314,-1.935,-0.655,-1.230,13.8,-33.8,18.7,1.9
H10,-1.873,-2.346,-1.650,-1.890,-2.361,-1.692,-5.3,-5.4,-1.6,0.1
H11,0.308,-1.300,-2.174,0.293,-1.289,-2.243,30.6,33.3,-134.7,4.6
H12,0.552,-2.466,-1.038,0.510,-2.501,-1.017,-12.8,13.3,-4.8,0.0
H13,1.831,-0.498,-0.440,1.802,-0.467,-0.397,-30.9,-4.5,7.8,0.5
H14,0.977,3.167,1.855,1.036,3.100,1.889,-25.1,-28.9,-21.6,-0.1
H15,0.140,2.826,0.371,0.181,2.851,0.339,-14.1,27.8,-94.0,1.6
H16,-0.600,2.439,1.798,-0.631,2.476,1.847,-69.3,-4.3,36.0,1.9

Sum of the work: 29.6 kcal/mol. Energy above the relaxed shape: 27.9 kcal/mol

NC/C=C\C=C\c1cccs1

atom,x (Å),y (Å),z (Å),x0 (Å),y0 (Å),z0 (Å),Fx (kcal/mol/Å),Fy (kcal/mol/Å),Fz (kcal/mol/Å),work (kcal/mol)
N1,-4.015,-0.129,1.669,-3.986,-0.101,1.691,31.0,15.6,43.8,1.1
C2,-2.543,-0.037,2.116,-2.574,-0.059,2.078,-38.0,-34.1,-48.1,1.9
C3,-1.935,-1.357,1.724,-1.928,-1.357,1.711,-12.2,0.2,13.2,-0.1
C4,-0.895,-1.565,0.914,-0.848,-1.524,0.928,16.2,78.5,-4.1,2.0
C5,-0.075,-0.471,0.284,-0.077,-0.482,0.283,-6.3,-28.9,0.7,0.2
C6,1.026,-0.730,-0.477,1.001,-0.751,-0.479,-30.5,-8.7,21.1,0.5
C7,1.808,0.252,-1.141,1.823,0.222,-1.164,63.0,-33.1,-42.0,1.5
C8,2.965,-0.063,-1.952,2.934,-0.041,-1.930,-69.3,73.0,43.0,2.4
C9,3.501,1.127,-2.468,3.533,1.127,-2.470,48.0,-11.4,-29.0,0.8
C10,2.880,2.285,-2.128,2.869,2.263,-2.108,-21.1,-41.2,17.7,0.7
S11,1.554,1.894,-1.129,1.517,1.920,-1.112,-20.7,38.9,10.8,1.0
H12,-4.049,-0.179,0.677,-4.064,-0.164,0.685,-0.1,2.9,-18.5,-0.1
H13,-4.469,0.732,1.980,-4.454,0.751,1.973,0.3,-8.5,-8.8,0.0
H14,-2.544,0.074,3.169,-2.538,0.059,3.162,0.7,4.8,23.5,-0.1
H15,-2.018,0.759,1.629,-2.025,0.783,1.646,5.1,15.2,-0.5,0.2
H16,-2.465,-2.213,2.138,-2.417,-2.237,2.111,4.0,1.4,-1.4,0.1
H17,-0.529,-2.515,0.776,-0.505,-2.537,0.748,13.6,-49.0,-10.8,0.9
H18,-0.398,0.560,0.412,-0.382,0.549,0.419,1.5,-3.8,0.2,0.0
H19,1.347,-1.761,-0.626,1.307,-1.783,-0.609,-2.1,4.2,1.6,0.0
H20,3.287,-1.029,-2.058,3.300,-1.043,-2.090,20.7,-47.2,-10.0,0.6
H21,4.408,1.136,-3.090,4.411,1.123,-3.097,-12.0,-0.6,6.2,0.0
H22,3.085,3.268,-2.389,3.100,3.280,-2.374,8.2,31.8,-8.9,0.2

Sum of the work: 13.5 kcal/mol. Energy above the relaxed shape: 13.7 kcal/mol